A relaxed molecule: calculated positions (Å); atoms in the order of the SMILES, hydrogens last

atom x y z
O1 2.258 -0.027 -0.358
B2 1.411 -0.789 0.400
O3 1.827 -1.853 1.153
C4 -0.115 -0.428 0.420
C5 -0.546 0.617 -0.602
C6 -2.020 0.957 -0.538
Cl7 -2.450 1.760 1.005
H8 3.180 -0.282 -0.319
H9 2.768 -2.027 1.135
H10 -0.360 -0.077 1.427
H11 -0.697 -1.345 0.293
H12 0.038 1.530 -0.481
H13 -0.346 0.253 -1.613
H14 -2.309 1.647 -1.326
H15 -2.638 0.065 -0.597

SMILES: OB(O)CCCCl